## Reaction enthalpies from bond strengths, computed (gas phase, 298.15 K, bond dissociation enthalpies in kcal/mol, ±0.7 kcal/mol)

COC(=O)c1cccc(NC(=O)CS(C)(=O)=O)c1 + N → CN + CS(=O)(=O)CC(=O)Nc1cccc(C(=O)O)c1; broken C-O in COC(=O)c1cccc(NC(=O)CS(C)(=O)=O)c1 88.0, N-H in N 107.2; formed C-N in CN 84.2, O-H in CS(=O)(=O)CC(=O)Nc1cccc(C(=O)O)c1 109.8; ΔH 195.2 - 194.0 = 1.2 kcal/mol

CC(C)c1cnc(-c2ccccc2)nc1 + CCl → CC + CC(Cl)c1cnc(-c2ccccc2)nc1; broken C-C in CC(C)c1cnc(-c2ccccc2)nc1 76.1, C-Cl in CCl 83.6; formed C-C in CC 90.0, C-Cl in CC(Cl)c1cnc(-c2ccccc2)nc1 70.8; ΔH 159.7 - 160.8 = -1.1 kcal/mol